**Heats of reaction, calculated (isolated molecules, 298.15 K, from a machine-learned potential, ±0.6 kcal/mol)**

{"reaction": "CCCC(=O)OCCc1ccccc1 + C -> CCCC + O=COCCc1ccccc1", "type": "exchange of groups with methane", "reaction_enthalpy_kcal_per_mol": 10.1, "gibbs_energy_of_reaction_kcal_per_mol": 7.9}
{"reaction": "CCCC(=O)OCCc1ccccc1 + ClCl -> CCCC(=O)OCCc1ccccc1Cl + Cl", "type": "chlorination of the aromatic ring", "reaction_enthalpy_kcal_per_mol": -30.0, "gibbs_energy_of_reaction_kcal_per_mol": -28.8}
{"reaction": "CCCC(=O)OCCc1ccccc1 + ClCl -> O=C(CCCCl)OCCc1ccccc1 + Cl", "type": "chlorination of a saturated carbon", "reaction_enthalpy_kcal_per_mol": -29.5, "gibbs_energy_of_reaction_kcal_per_mol": -28.1}
{"reaction": "CCCC(=O)OCCc1ccccc1 + C -> CC(=O)OCCc1ccccc1 + CCC", "type": "exchange of groups with methane", "reaction_enthalpy_kcal_per_mol": 2.8, "gibbs_energy_of_reaction_kcal_per_mol": 0.2}
{"reaction": "CCCC(=O)OCCc1ccccc1 + O[N+](=O)[O-] -> CCCC(=O)OCCc1ccc([N+](=O)[O-])cc1 + O", "type": "nitration of the aromatic ring with nitric acid", "reaction_enthalpy_kcal_per_mol": -31.5, "gibbs_energy_of_reaction_kcal_per_mol": -29.4}
{"reaction": "CCCC(=O)OCCc1ccccc1 + ClCl -> CCCC(=O)OCCc1cccc(Cl)c1 + Cl", "type": "chlorination of the aromatic ring", "reaction_enthalpy_kcal_per_mol": -29.4, "gibbs_energy_of_reaction_kcal_per_mol": -28.7}
{"reaction": "CCCC(=O)OCCc1ccccc1 + O -> CCCC(=O)O + OCCc1ccccc1", "type": "hydrolysis of the C(=O)-O bond", "reaction_enthalpy_kcal_per_mol": 3.7, "gibbs_energy_of_reaction_kcal_per_mol": 1.7}
{"reaction": "CCCC(=O)OCCc1ccccc1 + ClCl -> CCCC(=O)OC(Cl)Cc1ccccc1 + Cl", "type": "chlorination of a saturated carbon", "reaction_enthalpy_kcal_per_mol": -31.8, "gibbs_energy_of_reaction_kcal_per_mol": -30.7}
{"reaction": "CCCC(=O)OCCl + C -> CCCC + O=COCCl", "type": "exchange of groups with methane", "reaction_enthalpy_kcal_per_mol": 12.3, "gibbs_energy_of_reaction_kcal_per_mol": 10.3}
{"reaction": "CCCC(=O)OCCl + O -> CCCC(=O)OCO + Cl", "type": "exchange of chlorine for hydroxyl", "reaction_enthalpy_kcal_per_mol": -2.4, "gibbs_energy_of_reaction_kcal_per_mol": -1.4}
{"reaction": "CCCC(=O)OCCl + O -> CCCC(=O)O + OCCl", "type": "hydrolysis of the C(=O)-O bond", "reaction_enthalpy_kcal_per_mol": 0.8, "gibbs_energy_of_reaction_kcal_per_mol": -0.6}
{"reaction": "CCCC(=O)OCCl + ClCl -> O=C(CCCCl)OCCl + Cl", "type": "chlorination of a saturated carbon", "reaction_enthalpy_kcal_per_mol": -29.1, "gibbs_energy_of_reaction_kcal_per_mol": -28.2}
{"reaction": "CCCC(=O)OCCl + ClCl -> CC(Cl)CC(=O)OCCl + Cl", "type": "chlorination of a saturated carbon", "reaction_enthalpy_kcal_per_mol": -30.5, "gibbs_energy_of_reaction_kcal_per_mol": -29.6}
{"reaction": "CCCC(=O)OCCl + C -> CC + CCC(=O)OCCl", "type": "exchange of groups with methane", "reaction_enthalpy_kcal_per_mol": 3.5, "gibbs_energy_of_reaction_kcal_per_mol": 2.2}
{"reaction": "CCCC(=O)OCN + C -> CC(=O)OCN + CCC", "type": "exchange of groups with methane", "reaction_enthalpy_kcal_per_mol": 2.8, "gibbs_energy_of_reaction_kcal_per_mol": 0.4}
{"reaction": "CCCC(=O)OCN + ClCl -> CCC(Cl)C(=O)OCN + Cl", "type": "chlorination of a saturated carbon", "reaction_enthalpy_kcal_per_mol": -27.0, "gibbs_energy_of_reaction_kcal_per_mol": -26.4}
{"reaction": "CCCC(=O)OCN + C -> CCCC + NCOC=O", "type": "exchange of groups with methane", "reaction_enthalpy_kcal_per_mol": 9.8, "gibbs_energy_of_reaction_kcal_per_mol": 8.1}
{"reaction": "CCCC(=O)OCN + O -> CCCC(=O)O + NCO", "type": "hydrolysis of the C(=O)-O bond", "reaction_enthalpy_kcal_per_mol": 3.7, "gibbs_energy_of_reaction_kcal_per_mol": 2.4}
{"reaction": "CCCC(=O)OCN + ClCl -> CC(Cl)CC(=O)OCN + Cl", "type": "chlorination of a saturated carbon", "reaction_enthalpy_kcal_per_mol": -30.9, "gibbs_energy_of_reaction_kcal_per_mol": -30.2}
{"reaction": "CCCC(=O)OCNC(C)=O + O -> CC(=O)O + CCCC(=O)OCN", "type": "hydrolysis of the C(=O)-N bond", "reaction_enthalpy_kcal_per_mol": 4.4, "gibbs_energy_of_reaction_kcal_per_mol": 2.6}
{"reaction": "CCCC(=O)OCNC(C)=O + C -> CC + CCC(=O)OCNC(C)=O", "type": "exchange of groups with methane", "reaction_enthalpy_kcal_per_mol": 2.6, "gibbs_energy_of_reaction_kcal_per_mol": 1.3}
{"reaction": "CCCC(=O)OCNC(C)=O + O -> CC(=O)NCO + CCCC(=O)O", "type": "hydrolysis of the C(=O)-O bond", "reaction_enthalpy_kcal_per_mol": 2.6, "gibbs_energy_of_reaction_kcal_per_mol": 0.9}
{"reaction": "CCCC(=O)OCNC(C)=O + ClCl -> CC(=O)NCOC(=O)CC(C)Cl + Cl", "type": "chlorination of a saturated carbon", "reaction_enthalpy_kcal_per_mol": -31.3, "gibbs_energy_of_reaction_kcal_per_mol": -30.1}
{"reaction": "CCCC(=O)OCNC(C)=O + C -> CC + CCCC(=O)OCNC=O", "type": "exchange of groups with methane", "reaction_enthalpy_kcal_per_mol": 9.1, "gibbs_energy_of_reaction_kcal_per_mol": 8.9}
{"reaction": "CCCC(=O)OCNC(C)=O + ClCl -> CCC(Cl)C(=O)OCNC(C)=O + Cl", "type": "chlorination of a saturated carbon", "reaction_enthalpy_kcal_per_mol": -26.5, "gibbs_energy_of_reaction_kcal_per_mol": -25.7}
{"reaction": "CCCC(=O)OCO + C -> CC + CCC(=O)OCO", "type": "exchange of groups with methane", "reaction_enthalpy_kcal_per_mol": 2.6, "gibbs_energy_of_reaction_kcal_per_mol": 1.4}
{"reaction": "CCCC(=O)OCO + ClCl -> CCC(Cl)C(=O)OCO + Cl", "type": "chlorination of a saturated carbon", "reaction_enthalpy_kcal_per_mol": -25.9, "gibbs_energy_of_reaction_kcal_per_mol": -25.3}
{"reaction": "CCCC(=O)OCO -> CCCC(=O)OC=O + [H][H]", "type": "loss of hydrogen from the alcohol", "reaction_enthalpy_kcal_per_mol": 14.6, "gibbs_energy_of_reaction_kcal_per_mol": 5.1}
{"reaction": "CCCC(=O)OCO + ClCl -> O=C(CCCCl)OCO + Cl", "type": "chlorination of a saturated carbon", "reaction_enthalpy_kcal_per_mol": -29.3, "gibbs_energy_of_reaction_kcal_per_mol": -28.5}
{"reaction": "CCCC(=O)OCO + O -> CCCC(=O)O + OCO", "type": "hydrolysis of the C(=O)-O bond", "reaction_enthalpy_kcal_per_mol": 3.4, "gibbs_energy_of_reaction_kcal_per_mol": 2.0}
{"reaction": "CCCC(=O)OCOC(F)(F)F + C -> CC + CCC(=O)OCOC(F)(F)F", "type": "exchange of groups with methane", "reaction_enthalpy_kcal_per_mol": 2.7, "gibbs_energy_of_reaction_kcal_per_mol": 1.4}
{"reaction": "CCCC(=O)OCOC(F)(F)F + C -> CC(=O)OCOC(F)(F)F + CCC", "type": "exchange of groups with methane", "reaction_enthalpy_kcal_per_mol": 2.9, "gibbs_energy_of_reaction_kcal_per_mol": 0.4}
{"reaction": "CCCC(=O)OCOC(F)(F)F + ClCl -> CCCC(=O)OC(Cl)OC(F)(F)F + Cl", "type": "chlorination of a saturated carbon", "reaction_enthalpy_kcal_per_mol": -26.3, "gibbs_energy_of_reaction_kcal_per_mol": -25.7}
{"reaction": "CCCC(=O)OCOC(F)(F)F + ClCl -> CC(Cl)CC(=O)OCOC(F)(F)F + Cl", "type": "chlorination of a saturated carbon", "reaction_enthalpy_kcal_per_mol": -30.4, "gibbs_energy_of_reaction_kcal_per_mol": -29.5}
{"reaction": "CCCC(=O)OCOC(F)(F)F + O -> CCCC(=O)O + OCOC(F)(F)F", "type": "hydrolysis of the C(=O)-O bond", "reaction_enthalpy_kcal_per_mol": 0.1, "gibbs_energy_of_reaction_kcal_per_mol": -1.8}
{"reaction": "CCCC(=O)OCS + C -> CC(=O)OCS + CCC", "type": "exchange of groups with methane", "reaction_enthalpy_kcal_per_mol": 2.8, "gibbs_energy_of_reaction_kcal_per_mol": 0.6}
{"reaction": "CCCC(=O)OCS + O -> CCCC(=O)O + OCS", "type": "hydrolysis of the C(=O)-O bond", "reaction_enthalpy_kcal_per_mol": 3.2, "gibbs_energy_of_reaction_kcal_per_mol": 1.4}
{"reaction": "CCCC(=O)OCS + ClCl -> CCC(Cl)C(=O)OCS + Cl", "type": "chlorination of a saturated carbon", "reaction_enthalpy_kcal_per_mol": -26.6, "gibbs_energy_of_reaction_kcal_per_mol": -25.9}
{"reaction": "CCCC(=O)OCS + ClCl -> O=C(CCCCl)OCS + Cl", "type": "chlorination of a saturated carbon", "reaction_enthalpy_kcal_per_mol": -29.3, "gibbs_energy_of_reaction_kcal_per_mol": -28.5}
{"reaction": "CCCC(=O)OCSC + C -> CCC + CSCOC(C)=O", "type": "exchange of groups with methane", "reaction_enthalpy_kcal_per_mol": 2.9, "gibbs_energy_of_reaction_kcal_per_mol": 0.4}
{"reaction": "CCCC(=O)OCSC + C -> CCCC + CSCOC=O", "type": "exchange of groups with methane", "reaction_enthalpy_kcal_per_mol": 10.9, "gibbs_energy_of_reaction_kcal_per_mol": 8.7}
{"reaction": "CCCC(=O)OCSC + O -> CCCC(=O)O + CSCO", "type": "hydrolysis of the C(=O)-O bond", "reaction_enthalpy_kcal_per_mol": 1.9, "gibbs_energy_of_reaction_kcal_per_mol": 0.2}
{"reaction": "CCCC(=O)OCSC + ClCl -> CCC(Cl)C(=O)OCSC + Cl", "type": "chlorination of a saturated carbon", "reaction_enthalpy_kcal_per_mol": -26.3, "gibbs_energy_of_reaction_kcal_per_mol": -25.9}
{"reaction": "CCCC(=O)OCSC + ClCl -> CSCOC(=O)CC(C)Cl + Cl", "type": "chlorination of a saturated carbon", "reaction_enthalpy_kcal_per_mol": -30.3, "gibbs_energy_of_reaction_kcal_per_mol": -29.7}
{"reaction": "CCCC(=O)OCSC + OO -> CCCC(=O)OCS(C)=O + O", "type": "oxidation of the sulfur atom with hydrogen peroxide", "reaction_enthalpy_kcal_per_mol": -49.0, "gibbs_energy_of_reaction_kcal_per_mol": -47.6}
{"reaction": "CCCC(=O)OC[N+](=O)[O-] + ClCl -> O=C(CCCCl)OC[N+](=O)[O-] + Cl", "type": "chlorination of a saturated carbon", "reaction_enthalpy_kcal_per_mol": -29.1, "gibbs_energy_of_reaction_kcal_per_mol": -28.2}
{"reaction": "CCCC(=O)OC[N+](=O)[O-] + ClCl -> CCCC(=O)OC(Cl)[N+](=O)[O-] + Cl", "type": "chlorination of a saturated carbon", "reaction_enthalpy_kcal_per_mol": -23.0, "gibbs_energy_of_reaction_kcal_per_mol": -22.4}
{"reaction": "CCCC(=O)OC[N+](=O)[O-] + C -> CC + CCC(=O)OC[N+](=O)[O-]", "type": "exchange of groups with methane", "reaction_enthalpy_kcal_per_mol": 2.7, "gibbs_energy_of_reaction_kcal_per_mol": 1.4}
{"reaction": "CCCC(=O)OC[N+](=O)[O-] + C -> CC(=O)OC[N+](=O)[O-] + CCC", "type": "exchange of groups with methane", "reaction_enthalpy_kcal_per_mol": 2.9, "gibbs_energy_of_reaction_kcal_per_mol": 0.7}
{"reaction": "CCCC(=O)OC[N+](=O)[O-] + 3 [H][H] -> CCCC(=O)OCN + 2 O", "type": "reduction of the nitro group with hydrogen", "reaction_enthalpy_kcal_per_mol": -110.0, "gibbs_energy_of_reaction_kcal_per_mol": -107.0}
{"reaction": "CCCC(=O)OC[N+](=O)[O-] + O -> CCCC(=O)O + O=[N+]([O-])CO", "type": "hydrolysis of the C(=O)-O bond", "reaction_enthalpy_kcal_per_mol": 0.4, "gibbs_energy_of_reaction_kcal_per_mol": -1.4}
{"reaction": "CCCC(=O)OCc1ccccc1 + O -> CCCC(=O)O + OCc1ccccc1", "type": "hydrolysis of the C(=O)-O bond", "reaction_enthalpy_kcal_per_mol": 4.4, "gibbs_energy_of_reaction_kcal_per_mol": 1.8}
{"reaction": "CCCC(=O)OCc1ccccc1 + O[N+](=O)[O-] -> CCCC(=O)OCc1cccc([N+](=O)[O-])c1 + O", "type": "nitration of the aromatic ring with nitric acid", "reaction_enthalpy_kcal_per_mol": -30.3, "gibbs_energy_of_reaction_kcal_per_mol": -29.1}
{"reaction": "CCCC(=O)OCc1ccccc1 + ClCl -> CCCC(=O)OCc1cccc(Cl)c1 + Cl", "type": "chlorination of the aromatic ring", "reaction_enthalpy_kcal_per_mol": -29.3, "gibbs_energy_of_reaction_kcal_per_mol": -28.7}
{"reaction": "CCCC(=O)OCc1ccccc1 + O[N+](=O)[O-] -> CCCC(=O)OCc1ccccc1[N+](=O)[O-] + O", "type": "nitration of the aromatic ring with nitric acid", "reaction_enthalpy_kcal_per_mol": -28.4, "gibbs_energy_of_reaction_kcal_per_mol": -26.5}
{"reaction": "CCCC(=O)OCc1ccccc1 + ClCl -> CCC(Cl)C(=O)OCc1ccccc1 + Cl", "type": "chlorination of a saturated carbon", "reaction_enthalpy_kcal_per_mol": -26.9, "gibbs_energy_of_reaction_kcal_per_mol": -26.2}
{"reaction": "CCCC(=O)OCc1ccccc1 + C -> CC + CCC(=O)OCc1ccccc1", "type": "exchange of groups with methane", "reaction_enthalpy_kcal_per_mol": 2.8, "gibbs_energy_of_reaction_kcal_per_mol": 1.3}
{"reaction": "CCCC(=O)OCc1ccccc1 + C -> CCCC + O=COCc1ccccc1", "type": "exchange of groups with methane", "reaction_enthalpy_kcal_per_mol": 10.3, "gibbs_energy_of_reaction_kcal_per_mol": 8.0}
{"reaction": "CCCC(=O)OCc1ccccc1 + ClCl -> CCCC(=O)OCc1ccccc1Cl + Cl", "type": "chlorination of the aromatic ring", "reaction_enthalpy_kcal_per_mol": -29.3, "gibbs_energy_of_reaction_kcal_per_mol": -28.6}
{"reaction": "CCCOC(=O)CBr + Cl -> CCCOC(=O)CCl + Br", "type": "exchange of bromine for chlorine", "reaction_enthalpy_kcal_per_mol": 2.9, "gibbs_energy_of_reaction_kcal_per_mol": 2.7}
{"reaction": "CCCOC(=O)CBr + O -> CCCO + O=C(O)CBr", "type": "hydrolysis of the C(=O)-O bond", "reaction_enthalpy_kcal_per_mol": 6.1, "gibbs_energy_of_reaction_kcal_per_mol": 4.3}
{"reaction": "CCCOC(=O)CBr + N -> CCCOC(=O)CN + Br", "type": "exchange of bromine for amino", "reaction_enthalpy_kcal_per_mol": 0.9, "gibbs_energy_of_reaction_kcal_per_mol": 0.9}
{"reaction": "CCCOC(=O)CBr + ClCl -> CC(Cl)COC(=O)CBr + Cl", "type": "chlorination of a saturated carbon", "reaction_enthalpy_kcal_per_mol": -29.9, "gibbs_energy_of_reaction_kcal_per_mol": -29.1}
{"reaction": "CCCOC(=O)CBr + C -> CCBr + CCCOC=O", "type": "exchange of groups with methane", "reaction_enthalpy_kcal_per_mol": 4.8, "gibbs_energy_of_reaction_kcal_per_mol": 2.7}
{"reaction": "CCCOC(=O)CBr + ClCl -> O=C(CBr)OCCCCl + Cl", "type": "chlorination of a saturated carbon", "reaction_enthalpy_kcal_per_mol": -28.5, "gibbs_energy_of_reaction_kcal_per_mol": -27.7}
{"reaction": "CCCOC(=O)CC + O -> CCC(=O)O + CCCO", "type": "hydrolysis of the C(=O)-O bond", "reaction_enthalpy_kcal_per_mol": 4.6, "gibbs_energy_of_reaction_kcal_per_mol": 3.2}
{"reaction": "CCCOC(=O)CC + ClCl -> CCC(=O)OCCCCl + Cl", "type": "chlorination of a saturated carbon", "reaction_enthalpy_kcal_per_mol": -28.8, "gibbs_energy_of_reaction_kcal_per_mol": -27.8}
{"reaction": "CCCOC(=O)CC + C -> CC + CCOC(=O)CC", "type": "exchange of groups with methane", "reaction_enthalpy_kcal_per_mol": 2.6, "gibbs_energy_of_reaction_kcal_per_mol": 1.8}
{"reaction": "CCCOC(=O)CC + ClCl -> CCC(=O)OCC(C)Cl + Cl", "type": "chlorination of a saturated carbon", "reaction_enthalpy_kcal_per_mol": -30.6, "gibbs_energy_of_reaction_kcal_per_mol": -29.7}